Bond strengths, computed (gas phase, 298.15 K, some bonds left out, ±3 kJ/mol)

CC(C)(C)COc1cn(C(=O)O)cc1C(O)=NOC(F)F:

bond  radicals formed                                                   bond dissociation enthalpy (kJ/mol)
C-C   CC(C)(C)COc1[c]cn(C(=O)O)c1 + O[C]=NOC(F)F                        539.2
C-F   CC(C)(C)COc1cn(C(=O)O)cc1C(O)=NO[CH]F + fluorine atom, [F]        523.5
C-H   CC(C)(C)COc1cn(C(=O)O)[c]c1C(O)=NOC(F)F + hydrogen atom, [H]      515.4
C-H   CC(C)(C)COc1[c]n(C(=O)O)cc1C(O)=NOC(F)F + hydrogen atom, [H]      511.8
C-O   CC(C)(C)COc1cn(C(=O)O)cc1[C]=NOC(F)F + hydroxyl radical, [OH]     464.5
C-O   CC(C)(C)COc1cn([C]=O)cc1C(O)=NOC(F)F + hydroxyl radical, [OH]     461.7
C-O   CC(C)(C)C[O] + O=C(O)n1c[c]c(C(O)=NOC(F)F)c1                      443.6
C-H   CC(C)(C)COc1cn(C(=O)O)cc1C(O)=NO[C](F)F + hydrogen atom, [H]      441.4
C-H   [CH2]C(C)(C)COc1cn(C(=O)O)cc1C(O)=NOC(F)F + hydrogen atom, [H]    428.6
C-H   CC(C)(C)[CH]Oc1cn(C(=O)O)cc1C(O)=NOC(F)F + hydrogen atom, [H]     410.1
O-H   CC(C)(C)COc1cn(C(=O)O)cc1C([O])=NOC(F)F + hydrogen atom, [H]      382.6
C-C   tert-butyl radical, C[C](C)C + [CH2]Oc1cn(C(=O)O)cc1C(O)=NOC(F)F  374.0
C-C   methyl radical, [CH3] + C[C](C)COc1cn(C(=O)O)cc1C(O)=NOC(F)F      372.6
C-N   CC(C)(C)COC1=C[N]C=C1C(O)=NOC(F)F + O=[C]O                        350.7
C-O   CC(C)(C)COc1cn(C(=O)O)cc1C(O)=N[O] + F[CH]F                       337.3
C-O   [CH2]C(C)(C)C + [O]c1cn(C(=O)O)cc1C(O)=NOC(F)F                    271.8
N-O   CC(C)(C)COc1cn(C(=O)O)cc1C(=[N])O + [O]C(F)F                      268.2

CC(C)(C)COc1cnc2cc(CCc3ccccc3)ccc2c1:

bond  radicals formed                                                  bond dissociation enthalpy (kJ/mol)
C-H   CC(C)(C)COc1cnc2[c]c(CCc3ccccc3)ccc2c1 + hydrogen atom, [H]      479.3
C-H   CC(C)(C)COc1cnc2cc(CCc3ccccc3)[c]cc2c1 + hydrogen atom, [H]      473.4
C-H   CC(C)(C)COc1[c]c2ccc(CCc3ccccc3)cc2nc1 + hydrogen atom, [H]      472.6
C-H   CC(C)(C)COc1cnc2cc(CCc3ccccc3)c[c]c2c1 + hydrogen atom, [H]      471.9
C-H   CC(C)(C)COc1cnc2cc(CCc3cc[c]cc3)ccc2c1 + hydrogen atom, [H]      471.8
C-H   CC(C)(C)COc1cnc2cc(CCc3c[c]ccc3)ccc2c1 + hydrogen atom, [H]      470.1
C-H   CC(C)(C)COc1cnc2cc(CCc3[c]cccc3)ccc2c1 + hydrogen atom, [H]      470.1
C-H   CC(C)(C)COc1[c]nc2cc(CCc3ccccc3)ccc2c1 + hydrogen atom, [H]      445.1
C-C   CC(C)(C)COc1cnc2c[c]ccc2c1 + [CH2]Cc1ccccc1                      437.8
C-C   [CH2]Cc1ccc2cc(OCC(C)(C)C)cnc2c1 + phenyl radical, [c]1ccccc1    434.4
C-H   [CH2]C(C)(C)COc1cnc2cc(CCc3ccccc3)ccc2c1 + hydrogen atom, [H]    429.9
C-O   CC(C)(C)C[O] + [c]1cnc2cc(CCc3ccccc3)ccc2c1                      427.8
C-H   CC(C)(C)[CH]Oc1cnc2cc(CCc3ccccc3)ccc2c1 + hydrogen atom, [H]     407.4
C-H   CC(C)(C)COc1cnc2cc([CH]Cc3ccccc3)ccc2c1 + hydrogen atom, [H]     373.0
C-H   CC(C)(C)COc1cnc2cc(C[CH]c3ccccc3)ccc2c1 + hydrogen atom, [H]     372.6
C-C   methyl radical, [CH3] + C[C](C)COc1cnc2cc(CCc3ccccc3)ccc2c1      370.1
C-C   tert-butyl radical, C[C](C)C + [CH2]Oc1cnc2cc(CCc3ccccc3)ccc2c1  363.3
C-O   [CH2]C(C)(C)C + [O]c1cnc2cc(CCc3ccccc3)ccc2c1                    281.8
C-C   [CH2]c1ccc2cc(OCC(C)(C)C)cnc2c1 + benzyl radical, [CH2]c1ccccc1  274.8

CC(C)(C)COc1nnon1:

bond  radicals formed                               bond dissociation enthalpy (kJ/mol)
C-O   CC(C)(C)C[O] + [c]1nnon1                      475.6
C-H   [CH2]C(C)(C)COc1nnon1 + hydrogen atom, [H]    430.4
C-H   CC(C)(C)[CH]Oc1nnon1 + hydrogen atom, [H]     417.8
C-C   tert-butyl radical, C[C](C)C + [CH2]Oc1nnon1  375.2
C-C   methyl radical, [CH3] + C[C](C)COc1nnon1      369.0

CC(C)(C)CS(=O)(=O)c1cccc(CN)c1C(=O)[N+](=O)[O-]:

bond  radicals formed                                                             bond dissociation enthalpy (kJ/mol)
C-H   CC(C)(C)CS(=O)(=O)c1[c]ccc(CN)c1C(=O)[N+](=O)[O-] + hydrogen atom, [H]      481.3
C-H   CC(C)(C)CS(=O)(=O)c1c[c]cc(CN)c1C(=O)[N+](=O)[O-] + hydrogen atom, [H]      476.3
C-H   CC(C)(C)CS(=O)(=O)c1cc[c]c(CN)c1C(=O)[N+](=O)[O-] + hydrogen atom, [H]      475.4
C-H   [CH2]C(C)(C)CS(=O)(=O)c1cccc(CN)c1C(=O)[N+](=O)[O-] + hydrogen atom, [H]    432.2
N-H   CC(C)(C)CS(=O)(=O)c1cccc(C[NH])c1C(=O)[N+](=O)[O-] + hydrogen atom, [H]     427.4
C-H   CC(C)(C)[CH]S(=O)(=O)c1cccc(CN)c1C(=O)[N+](=O)[O-] + hydrogen atom, [H]     423.6
C-C   CC(C)(C)CS(=O)(=O)c1ccc[c]c1C(=O)[N+](=O)[O-] + [CH2]N                      421.2
C-C   tert-butyl radical, C[C](C)C + [CH2]S(=O)(=O)c1cccc(CN)c1C(=O)[N+](=O)[O-]  373.8
C-H   CC(C)(C)CS(=O)(=O)c1cccc([CH]N)c1C(=O)[N+](=O)[O-] + hydrogen atom, [H]     355.3
C-C   methyl radical, [CH3] + C[C](C)CS(=O)(=O)c1cccc(CN)c1C(=O)[N+](=O)[O-]      350.3
C-S   CC(C)(C)C[S](=O)=O + NCc1ccc[c]c1C(=O)[N+](=O)[O-]                          343.5
C-N   [CH2]c1cccc(S(=O)(=O)CC(C)(C)C)c1C(=O)[N+](=O)[O-] + amino radical, [NH2]   324.4
C-S   [CH2]C(C)(C)C + NCc1cccc([S](=O)=O)c1C(=O)[N+](=O)[O-]                      308.8

CC(C)(C)N(C(=O)Nc1nc2ccccc2s1)c1ccncn1:

bond  radicals formed                                                  bond dissociation enthalpy (kJ/mol)
C-H   CC(C)(C)N(C(=O)Nc1nc2[c]cccc2s1)c1ccncn1 + hydrogen atom, [H]    477.8
C-H   CC(C)(C)N(C(=O)Nc1nc2cc[c]cc2s1)c1ccncn1 + hydrogen atom, [H]    473.2
C-H   CC(C)(C)N(C(=O)Nc1nc2ccc[c]c2s1)c1ccncn1 + hydrogen atom, [H]    472.9
C-H   CC(C)(C)N(C(=O)Nc1nc2c[c]ccc2s1)c1ccncn1 + hydrogen atom, [H]    472.5
C-H   CC(C)(C)N(C(=O)Nc1nc2ccccc2s1)c1[c]cncn1 + hydrogen atom, [H]    471.1
C-N   CC(C)(C)N(C([NH])=O)c1ccncn1 + [c]1nc2ccccc2s1                   457.6
C-H   CC(C)(C)N(C(=O)Nc1nc2ccccc2s1)c1ccn[c]n1 + hydrogen atom, [H]    457.2
C-H   CC(C)(C)N(C(=O)Nc1nc2ccccc2s1)c1c[c]ncn1 + hydrogen atom, [H]    450.1
C-H   [CH2]C(C)(C)N(C(=O)Nc1nc2ccccc2s1)c1ccncn1 + hydrogen atom, [H]  425.0
C-N   CC(C)(C)[N]C(=O)Nc1nc2ccccc2s1 + [c]1ccncn1                      394.8
N-H   CC(C)(C)N(C(=O)[N]c1nc2ccccc2s1)c1ccncn1 + hydrogen atom, [H]    386.4
C-N   CC(C)(C)[N]c1ccncn1 + O=[C]Nc1nc2ccccc2s1                        346.4
C-N   tert-butyl radical, C[C](C)C + O=C([N]c1ccncn1)Nc1nc2ccccc2s1    326.2
C-N   CC(C)(C)N([C]=O)c1ccncn1 + [NH]c1nc2ccccc2s1                     325.7
C-C   methyl radical, [CH3] + C[C](C)N(C(=O)Nc1nc2ccccc2s1)c1ccncn1    320.9